## Geometry, calculated (gas phase, Å, at the energy minimum)

### C#C[C@H]1C[C@H](C(C)=O)CCC1=O, C10H12O2

24
C#C[C@H]1C[C@H](C(C)=O)CCC1=O C10H12O2
C 0.09 -3.26 -0.10
C 0.56 -2.28 0.41
C 1.10 -1.07 1.02
C 1.16 0.10 0.02
C -0.25 0.54 -0.39
C -0.13 1.66 -1.41
C 0.08 1.25 -2.84
O -0.20 2.83 -1.08
C -1.04 0.98 0.84
C -1.14 -0.15 1.87
C 0.24 -0.65 2.22
O 0.67 -0.70 3.35
H -0.32 -4.14 -0.53
H 2.10 -1.28 1.41
H 1.74 -0.21 -0.85
H 1.67 0.94 0.49
H -0.75 -0.31 -0.88
H -0.84 0.78 -3.21
H 0.87 0.51 -2.92
H 0.31 2.12 -3.45
H -2.05 1.29 0.54
H -0.56 1.85 1.28
H -1.63 0.18 2.78
H -1.70 -0.99 1.45

Rotational constants (GHz): 1.451, 0.678, 0.542

### C#C[C@H]1C[C@@H](C(C)=O)CCC1=O, C10H12O2

24
C#C[C@H]1C[C@@H](C(C)=O)CCC1=O C10H12O2
C -1.24 -2.35 -1.00
C -0.47 -1.92 -0.18
C 0.44 -1.38 0.83
C 1.36 -0.27 0.28
C 0.60 1.03 -0.04
C -0.24 0.96 -1.32
C 0.45 0.48 -2.57
O -1.39 1.34 -1.33
C -0.20 1.51 1.16
C -1.15 0.42 1.69
C -0.37 -0.82 2.01
O -0.31 -1.33 3.10
H -1.92 -2.72 -1.73
H 1.05 -2.20 1.23
H 1.89 -0.65 -0.60
H 2.10 -0.05 1.04
H 1.37 1.78 -0.27
H -0.13 0.78 -3.43
H 1.46 0.88 -2.64
H 0.52 -0.60 -2.55
H 0.49 1.80 1.95
H -0.78 2.38 0.88
H -1.89 0.19 0.92
H -1.66 0.75 2.59

Rotational constants (GHz): 1.397, 0.847, 0.704

### C#CC[C@H]1C(=O)N[C@@H]1OC, C7H9NO2

19
C#CC[C@H]1C(=O)N[C@@H]1OC C7H9NO2
C 1.91 1.43 -1.89
C 1.33 0.39 -1.71
C 0.60 -0.85 -1.45
C -0.57 -0.63 -0.51
C -1.23 -1.93 -0.01
O -1.77 -2.87 -0.52
N -0.90 -1.63 1.29
C -0.25 -0.38 1.00
O -0.92 0.69 1.60
C -0.27 1.92 1.34
H 2.43 2.34 -2.07
H 1.28 -1.59 -1.03
H 0.23 -1.26 -2.39
H -1.28 0.10 -0.89
H -1.08 -2.10 2.16
H 0.81 -0.35 1.24
H -0.83 2.69 1.85
H -0.24 2.13 0.27
H 0.76 1.91 1.72

Rotational constants (GHz): 1.667, 1.146, 0.726

### O/N=C(\CCl)CBr, C3H5BrClNO

12
O/N=C(\CCl)CBr C3H5BrClNO
O 1.43 -0.88 -1.57
N 0.86 0.32 -1.14
C 0.08 0.16 -0.14
C -0.22 -1.15 0.52
Cl -1.93 -1.59 0.22
C -0.58 1.40 0.36
Br 0.11 1.84 2.14
H 1.96 -0.59 -2.32
H -0.10 -1.06 1.60
H 0.40 -1.94 0.13
H -1.65 1.26 0.49
H -0.36 2.24 -0.28

Rotational constants (GHz): 1.853, 0.782, 0.596

### CP(C)c1ccc(Br)[nH]1, C6H9BrNP

18
CP(C)c1ccc(Br)[nH]1 C6H9BrNP
C -2.04 -0.33 1.18
P -0.23 -0.33 1.49
C 0.12 -2.10 1.13
C 0.35 0.44 -0.04
C 0.13 0.19 -1.38
C 0.87 1.13 -2.14
C 1.53 1.92 -1.23
Br 2.69 3.36 -1.50
N 1.22 1.51 0.02
H -2.42 0.69 1.22
H -2.53 -0.91 1.96
H -2.29 -0.76 0.21
H -0.31 -2.71 1.91
H 1.20 -2.25 1.12
H -0.28 -2.40 0.16
H -0.50 -0.58 -1.78
H 0.93 1.23 -3.21
H 1.56 1.92 0.87

Rotational constants (GHz): 2.970, 0.370, 0.360